Distorted molecules, computed positions (Å) and forces (eV/Å, ±0.009). Atoms in the order of the SMILES, hydrogens last

## C=C[C@@H]1CCC=C1C#CC

Energy above the relaxed shape: 5.76 eV

atom  x (Å)  y (Å)  z (Å)  Fx (eV/Å)  Fy (eV/Å)  Fz (eV/Å)
C1    -1.46  -2.36  -0.05  -3.36      -1.37      1.55
C2    -0.46  -1.69  -0.57  -7.30      6.06       2.55
C3    -0.65  -0.14  -0.74  -0.91      -1.86      -0.25
C4    -0.30  0.05   -2.23  -8.77      5.02       -0.79
C5    0.17   1.48   -2.35  4.76       -0.82      -1.93
C6    0.82   1.50   -1.00  4.05       7.76       -3.36
C7    0.33   0.81   -0.08  -1.71      -5.50      2.42
C8    0.79   0.59   1.23   -2.76      2.96       -19.99
C9    0.87   0.49   2.29   3.02       -4.05      24.67
C10   1.19   0.15   3.83   -0.02      6.03       -1.12
H11   -1.48  -3.44  0.15   0.45       0.40       -0.30
H12   -2.48  -1.91  0.29   1.99       -0.32      -0.87
H13   0.36   -2.11  -0.71  7.18       -3.26      -1.66
H14   -1.73  0.20   -0.43  1.83       -1.03      -0.81
H15   -1.41  0.13   -2.88  2.91       -1.19      1.58
H16   0.29   -0.59  -2.67  2.96       -3.40      -1.75
H17   -0.54  2.27   -2.52  -0.40      0.15       -0.03
H18   1.10   1.57   -3.32  -2.83      -0.09      2.89
H19   1.54   2.33   -0.73  -0.45      -0.93      -0.48
H20   0.77   1.18   4.46   1.02       -2.73      -1.71
H21   2.29   0.24   4.03   -1.21      -0.59      -0.39
H22   0.70   -0.63  4.34   -0.45      -1.23      -0.22

## CC/C=C\C(=O)OC

Energy above the relaxed shape: 1.11 eV

atom  x (Å)  y (Å)  z (Å)  Fx (eV/Å)  Fy (eV/Å)  Fz (eV/Å)
C1    2.02   -1.30  -1.21  -0.02      -0.03      0.01
C2    2.00   -0.23  -0.11  0.04       0.04       -0.02
C3    1.23   0.97   -0.55  0.08       -0.12      0.04
C4    -0.06  1.24   -0.33  -0.67      0.19       0.15
C5    -0.98  0.35   0.41   -1.27      0.61       0.27
O6    -0.76  -0.78  0.78   -1.07      1.76       -0.29
O7    -2.39  1.10   0.67   6.66       -1.11      -2.17
C8    -3.12  0.18   1.31   -2.83      -0.40      1.24
H9    2.43   -0.91  -2.14  0.00       0.01       -0.01
H10   2.63   -2.15  -0.90  -0.01      0.02       0.00
H11   1.01   -1.65  -1.40  0.01       0.00       -0.02
H12   1.57   -0.65  0.79   0.01       -0.01      0.03
H13   3.03   0.08   0.11   -0.03      0.00       0.01
H14   1.78   1.71   -1.13  -0.03      -0.01      0.01
H15   -0.50  2.15   -0.71  -0.03      -0.03      0.04
H16   -3.35  -0.71  0.75   0.04       -0.10      -0.13
H17   -2.75  -0.10  2.29   0.14       0.01       0.11
H18   -4.00  0.81   1.41   -1.02      -0.82      0.73

## C=C(C)COC(=O)/C=C/OC(F)(F)F

Energy above the relaxed shape: 1.29 eV

atom  x (Å)  y (Å)  z (Å)  Fx (eV/Å)  Fy (eV/Å)  Fz (eV/Å)
C1    -0.61  4.02   0.84   -5.35      11.86      -3.78
C2    -0.14  2.99   1.18   7.10       -15.65     5.03
C3    1.25   2.73   1.90   -1.14      1.18       -0.70
C4    -0.84  1.58   1.01   -0.16      1.61       -0.41
O5    -0.02  0.72   0.19   0.10       0.42       0.12
C6    -0.54  -0.50  -0.03  -0.05      0.06       0.04
O7    -1.60  -0.87  0.42   0.00       -0.03      0.00
C8    0.35   -1.30  -0.88  0.00       -0.01      0.00
C9    -0.03  -2.53  -1.20  0.02       0.01       -0.01
O10   0.77   -3.31  -2.00  0.00       0.02       0.01
C11   0.30   -4.55  -2.28  0.01       -0.02      0.03
F12   -0.87  -4.49  -2.92  -0.03      0.01       -0.02
F13   1.17   -5.15  -3.05  0.02       -0.01      -0.02
F14   0.11   -5.27  -1.18  0.00       0.00       0.00
H15   -0.09  4.95   1.03   -0.12      0.18       -0.10
H16   -1.57  4.07   0.35   -0.10      0.22       -0.06
H17   1.71   3.71   2.03   0.27       0.00       0.14
H18   1.14   2.27   2.88   -0.28      0.07       -0.13
H19   1.92   2.10   1.32   -0.28      0.06       -0.17
H20   -1.03  1.07   1.95   0.15       0.26       0.06
H21   -1.78  1.75   0.50   -0.14      -0.24      -0.05
H22   1.28   -0.88  -1.23  0.01       0.01       0.00
H23   -0.96  -2.96  -0.86  -0.01      -0.01      0.01

## CN(/C=C/[Si](C)(C)C)Cc1cccs1

Energy above the relaxed shape: 5.82 eV

atom  x (Å)  y (Å)  z (Å)  Fx (eV/Å)  Fy (eV/Å)  Fz (eV/Å)
C1    0.71   -1.91  1.66   0.99       0.01       -1.68
N2    0.58   -0.39  1.74   1.52       -6.84      1.21
C3    0.77   0.21   0.57   -4.05      6.47       6.98
C4    1.12   -0.09  -0.56  3.59       -5.98      -6.85
Si5   1.40   1.00   -1.92  2.14       3.27       -0.73
C6    3.26   1.15   -2.46  -1.52      -8.97      11.41
C7    0.85   2.84   -1.47  7.84       -4.40      4.07
C8    0.51   0.45   -3.38  -0.88      -0.84      -3.93
C9    -0.46  -0.11  2.59   -3.62      2.86       3.04
C10   -1.92  -0.67  2.22   1.82       -1.06      1.41
C11   -2.75  -1.54  2.90   0.13       1.48       -0.11
C12   -3.98  -1.72  2.13   0.82       -3.24      6.26
C13   -4.11  -1.25  0.96   5.32       3.34       -1.50
S14   -2.55  -0.37  0.72   -0.97      1.11       -2.75
H15   0.61   -2.42  2.62   -0.08      0.50       -0.04
H16   1.73   -2.15  1.24   -0.87      0.29       0.58
H17   -0.01  -2.36  0.92   0.54       0.74       0.98
H18   0.41   1.25   0.83   0.57       -0.28      -1.04
H19   1.44   -1.21  -0.74  -0.66      1.94       0.22
H20   3.96   1.54   -1.62  -1.42      -0.64      -0.48
H21   3.81   0.22   -2.71  -0.82      0.08       0.05
H22   3.49   1.73   -3.07  2.66       9.25       -10.36
H23   1.13   3.39   -2.21  1.12       3.53       -4.33
H24   1.45   3.16   -0.52  -0.97      -0.57      -1.72
H25   -0.05  2.79   -1.22  -7.92      0.24       1.73
H26   0.64   1.05   -4.36  0.16       -0.23      1.73
H27   -0.59  0.52   -3.23  0.82       -0.79      -0.07
H28   0.90   -0.56  -3.82  -1.14      1.27       1.29
H29   -0.61  1.04   2.59   0.29       -1.65      0.20
H30   -0.27  -0.41  3.73   -0.23      0.38       -2.48
H31   -2.50  -1.82  3.95   -0.68      -0.17      -1.01
H32   -4.67  -2.35  2.58   -1.56      -0.93      0.62
H33   -4.72  -1.16  0.19   -2.95      -0.15      -2.72

## CS(=O)(=O)COC(=O)OCC(=O)O

Energy above the relaxed shape: 1.45 eV

atom  x (Å)  y (Å)  z (Å)  Fx (eV/Å)  Fy (eV/Å)  Fz (eV/Å)
C1    0.96   -2.33  2.53   -0.02      0.00       0.01
S2    1.83   -0.91  1.95   0.00       -0.04      -0.04
O3    3.23   -1.09  2.18   0.01       0.01       0.01
O4    1.14   0.25   2.41   -0.01      0.02       0.02
C5    1.60   -1.00  0.17   0.04       0.02       0.00
O6    0.23   -0.88  -0.14  -0.05      0.04       0.00
C7    -0.16  0.36   -0.49  0.15       -0.02      -0.04
O8    0.55   1.29   -0.71  -0.05      0.00       0.04
O9    -1.49  0.35   -0.55  -0.13      0.07       0.07
C10   -2.04  1.57   -1.02  0.34       -0.51      -0.37
C11   -1.83  1.71   -2.51  3.15       -4.58      -4.79
O12   -1.19  0.74   -3.36  -4.12      6.29       5.32
O13   -2.34  2.88   -2.94  0.65       -1.31      0.06
H14   1.45   -3.23  2.16   0.00       0.01       0.00
H15   -0.08  -2.27  2.20   0.01       0.00       0.00
H16   1.01   -2.29  3.62   0.00       0.00       -0.01
H17   1.94   -1.97  -0.18  -0.01      0.01       0.00
H18   2.19   -0.19  -0.25  -0.02      -0.02      0.01
H19   -1.61  2.42   -0.51  0.04       0.04       -0.06
H20   -3.11  1.52   -0.81  -0.03      -0.01      -0.06
H21   -2.18  2.92   -3.89  0.03       -0.01      -0.15

## CS(=O)(=O)COC(=O)/C=C/[N+](=O)[O-]

Energy above the relaxed shape: 0.47 eV

atom  x (Å)  y (Å)  z (Å)  Fx (eV/Å)  Fy (eV/Å)  Fz (eV/Å)
C1    -2.93  -0.50  0.87   3.34       1.63       0.30
S2    -2.46  0.04   -0.76  -1.96      -3.50      -0.19
O3    -1.92  1.33   -0.68  0.94       2.13       -0.04
O4    -3.57  -0.30  -1.63  0.78       0.53       0.36
C5    -1.14  -1.15  -1.28  -0.40      1.18       -0.32
O6    0.11   -0.50  -1.30  0.60       -0.20      0.37
C7    0.72   -0.33  -0.09  -1.08      0.14       -1.08
O8    0.24   -0.69  0.95   -0.18      -0.43      0.63
C9    1.95   0.40   -0.26  2.40       1.20       0.37
C10   2.69   0.75   0.82   -1.59      -1.20      0.60
N11   3.94   1.45   0.69   0.48       -0.15      4.24
O12   4.53   1.69   1.78   -1.11      -0.44      -1.08
O13   4.39   1.73   -0.36  0.62       0.58       -3.13
H14   -2.01  -0.37  1.52   -1.22      -0.37      -0.81
H15   -3.26  -1.48  0.85   -0.73      -1.54      -0.04
H16   -3.64  0.22   1.19   -1.12      0.59       0.30
H17   -1.38  -1.41  -2.31  0.03       0.00       0.11
H18   -1.16  -1.99  -0.63  0.00       -0.56      0.43
H19   2.32   0.69   -1.25  -0.39      -0.22      0.35
H20   2.39   0.45   1.86   0.57       0.61       -1.38